Electron affinities of radicals (computed, isolated molecules, 298.15 K, machine-learned potential, ±3 kJ/mol)

radical,anion,electron affinity (kJ/mol)
CC(C)(C)CC(NC1=C[N]C(B(O)OC=NO)=N1)Oc1nnc[nH]1,CC(C)(C)CC(Nc1c[n-]c(B(O)OC=NO)n1)Oc1nnc[nH]1,300
CC(C)(C)CC(Nc1c[nH]c(B(O)OC=NO)n1)OC1=NN=C[N]1,CC(C)(C)CC(Nc1c[nH]c(B(O)OC=NO)n1)Oc1nnc[n-]1,330
CC(C)(C)CC(Nc1c[nH]c(B([O])OC=NO)n1)Oc1nnc[nH]1,CC(C)(C)CC(Nc1c[nH]c(B([O-])OC=NO)n1)Oc1nnc[nH]1,390